## Reaction enthalpies from bond strengths (calculated, isolated molecules, 298.15 K, bond dissociation enthalpies in kcal/mol, machine-learned potential, ±0.6 kcal/mol)

C=CC(C#CC)NC=CN + Cl → C=CC(Cl)(C#CC)NC=CN + [H][H]; broken C-H in C=CC(C#CC)NC=CN 70.3, Cl-H in Cl 103.0; formed C-Cl in C=CC(Cl)(C#CC)NC=CN 55.9, H-H in [H][H] 104.1; ΔH 173.3 - 160.0 = 13.3 kcal/mol

CP(C)C1CC1C=CCc1ccccc1 + ClCl → CP(C)C1CC1Cl + ClC=CCc1ccccc1; broken C-C in CP(C)C1CC1C=CCc1ccccc1 111.7, Cl-Cl in ClCl 57.8; formed C-Cl in CP(C)C1CC1Cl 91.5, C-Cl in ClC=CCc1ccccc1 95.9; ΔH 169.5 - 187.4 = -17.9 kcal/mol

CC(F)c1ccc(C(F)(F)F)cc1 + Cl → FC(CCl)c1ccc(C(F)(F)F)cc1 + [H][H]; broken C-H in CC(F)c1ccc(C(F)(F)F)cc1 103.7, Cl-H in Cl 103.0; formed C-Cl in FC(CCl)c1ccc(C(F)(F)F)cc1 84.5, H-H in [H][H] 104.1; ΔH 206.7 - 188.6 = 18.1 kcal/mol